Geometry and vibrations, calculated (isolated molecules, Å, at the energy minimum):

c1cc2c(cc1CC[C@@H]1COCCCS1)NCN2, C14H20N2OS

Harmonic vibrations (cm^-1): 21, 24, 39, 76, 113, 124, 150, 190, 207, 244, 254, 294, 306, 313, 324, 372, 404, 421, 432, 457, 506, 554, 567, 572, 602, 621, 662, 669, 692, 748, 764, 800, 807, 816, 849, 870, 880, 890, 899, 934, 937, 948, 974, 988, 1003, 1021, 1049, 1083, 1093, 1095, 1125, 1134, 1136, 1154, 1173, 1177, 1204, 1208, 1228, 1233, 1248, 1272, 1283, 1286, 1298, 1310, 1322, 1337, 1344, 1361, 1378, 1380, 1385, 1401, 1417, 1434, 1453, 1462, 1483, 1488, 1493, 1496, 1506, 1515, 1538, 1553, 1658, 1671, 2920, 3002, 3019, 3022, 3036, 3037, 3044, 3055, 3072, 3079, 3087, 3095, 3097, 3100, 3109, 3165, 3174, 3193, 3590, 3590
Zero-point energy: 205.4 kcal/mol
Entropy at 298.15 K (vibrations below 60 cm^-1 counted as 60): 537.2 J/(mol K)
Rotational constants (GHz): 0.992, 0.166, 0.157

38
c1cc2c(cc1CC[C@@H]1COCCCS1)NCN2
H -0.29 -4.66 -2.02
C 0.33 0.94 0.98
C -1.84 -0.09 0.11
C -0.87 0.06 1.29
H 1.28 -4.69 -4.10
H 2.24 1.48 1.86
H -0.50 -0.93 1.57
H 1.77 -0.22 2.05
C -0.22 -2.61 -2.19
H 2.27 2.27 4.21
H -0.84 4.32 2.10
H -1.15 2.75 2.83
H 0.61 -2.42 -5.20
N 0.78 -2.64 -4.23
C 1.21 2.26 3.95
H 0.64 2.28 4.88
S -0.12 2.67 0.64
C -0.22 -0.49 -3.33
C -0.87 0.06 -2.22
H -2.68 -0.71 0.43
H -2.23 0.89 -0.15
H -1.40 0.45 2.15
N 0.27 -3.92 -2.41
H -1.13 1.11 -2.22
H 1.69 3.75 2.45
H 0.78 0.62 0.04
H 0.02 0.12 -4.19
C -0.85 -2.07 -1.09
O 0.85 1.04 3.35
H -0.45 -4.37 -4.37
C 0.09 -1.83 -3.30
C 1.40 0.81 2.06
C 0.87 3.50 3.12
H 0.77 4.34 3.82
C -0.40 3.35 2.30
C -1.19 -0.71 -1.10
C 0.46 -4.02 -3.86
H -1.09 -2.69 -0.23

C[S@@](=O)[C@H]1CC[C@H](C=O)CC1, C8H14O2S

Harmonic vibrations (cm^-1): 52, 54, 91, 141, 186, 200, 218, 234, 262, 316, 344, 374, 393, 445, 453, 491, 694, 699, 772, 800, 804, 876, 915, 935, 947, 959, 971, 1004, 1047, 1071, 1075, 1103, 1126, 1134, 1180, 1222, 1240, 1271, 1304, 1309, 1328, 1330, 1343, 1373, 1379, 1389, 1407, 1427, 1456, 1474, 1487, 1492, 1499, 1508, 1778, 2910, 2992, 3016, 3023, 3027, 3034, 3045, 3046, 3079, 3089, 3099, 3110, 3153, 3160
Zero-point energy: 133.2 kcal/mol
Entropy at 298.15 K (vibrations below 60 cm^-1 counted as 60): 448.8 J/(mol K)
Rotational constants (GHz): 2.542, 0.458, 0.410

25
C[S@@](=O)[C@H]1CC[C@H](C=O)CC1
C -0.13 0.33 -0.87
H -1.79 0.94 2.10
O -1.03 1.97 -2.75
H 1.70 -1.49 1.44
C 1.13 -0.27 -0.25
H -0.30 2.01 0.44
H 1.66 -0.89 -0.97
H 0.63 0.57 2.35
H 1.81 0.55 0.02
C -0.91 1.16 0.14
H -1.92 -0.49 1.08
C -1.25 0.32 1.37
C 0.01 -0.27 2.00
C 0.72 0.14 -3.45
H 0.94 0.65 -4.38
H -0.13 -0.53 -3.57
H 0.19 -1.96 0.70
S 0.26 1.42 -2.27
H -1.81 1.56 -0.33
H -0.91 -0.50 4.00
H 1.60 -0.39 -3.10
H -0.78 -0.46 -1.27
C 0.79 -1.09 0.98
C -0.36 -1.06 3.22
O -0.11 -2.23 3.38

C#Cc1ccc(C=C)cc1, C10H8

Harmonic vibrations (cm^-1): 23, 99, 130, 232, 239, 384, 396, 407, 496, 521, 536, 620, 649, 653, 662, 689, 761, 825, 846, 860, 926, 972, 986, 1017, 1036, 1048, 1132, 1196, 1228, 1233, 1306, 1325, 1348, 1436, 1464, 1546, 1600, 1656, 1681, 2164, 3154, 3161, 3180, 3192, 3206, 3209, 3248, 3464
Zero-point energy: 88.8 kcal/mol
Entropy at 298.15 K (vibrations below 60 cm^-1 counted as 60): 387.6 J/(mol K)
Rotational constants (GHz): 5.047, 0.713, 0.624

18
C#Cc1ccc(C=C)cc1
C 0.82 -0.37 0.61
H 2.44 -1.54 3.45
H 0.60 0.57 -2.65
C 1.82 -0.88 1.55
H -3.47 1.88 -3.74
C -0.52 -0.14 0.97
C 1.63 -1.18 2.84
C 1.20 -0.11 -0.70
C -2.77 1.52 -3.03
H 2.23 -0.28 -1.00
C -1.98 1.10 -2.22
H -2.45 0.52 0.34
H -0.85 -0.33 1.98
H 2.81 -1.01 1.14
C 0.29 0.37 -1.64
H 0.66 -1.07 3.32
C -1.03 0.60 -1.27
C -1.43 0.34 0.05